**Calculated geometry (isolated molecules, Å, at the energy minimum)**

O=[N+]([O-])[C@@]1(F)[C@@H](NO)CNC[C@@H]1Nc1ncn[nH]1, C7H12FN7O3:

Rotational constants (GHz): 0.705, 0.314, 0.288

30
C7H12FN7O3
H -2.8945 2.2893 0.6980
C 4.1810 -1.1637 -1.5125
H -3.0312 1.2888 -0.7411
H 0.4938 -0.9067 -2.2846
C 0.0418 0.0232 -0.4848
N -1.1884 2.1953 -0.4910
C -1.1802 -0.6325 0.1355
N 2.7485 -1.2002 -0.0071
F -1.9244 -1.1946 -0.8562
C -2.3654 1.5641 0.0795
H -2.3391 1.0252 2.7789
H 2.3352 -1.3870 0.8899
O -0.4891 1.3759 2.2810
H 0.1566 0.8665 2.7787
H 5.1307 -1.1848 -2.0166
C 2.1243 -1.0247 -1.1838
H 0.4775 1.7551 -1.6690
H -3.0393 -0.2492 1.0440
O 0.3025 -1.6568 1.6440
N 2.9974 -0.9855 -2.1692
N -1.6283 0.4987 2.2824
O -1.5421 -2.6951 1.1768
C -0.4087 1.2582 -1.2776
N -0.7644 -1.7780 1.0539
N 4.0936 -1.2930 -0.2065
H -0.6154 2.5683 0.2539
N 0.7506 -0.9426 -1.3093
H -1.0098 0.9336 -2.1314
C -2.1029 0.3021 0.9212
H 0.6898 0.3502 0.3231

O=[N+]([O-])[C@@]1(F)[C@@H](NO)CNC[C@H]1Nc1ncn[nH]1, C7H12FN7O3:

Rotational constants (GHz): 0.638, 0.317, 0.280

30
C7H12FN7O3
C 2.5656 1.3481 3.2227
C -0.8075 -1.2631 -0.6478
H 3.1243 2.1194 3.7220
N 2.7952 0.0742 3.4546
N 0.1656 0.1107 1.0814
H -2.6848 0.4944 0.0577
H 1.7599 -1.5196 2.6580
C -1.5513 -0.2007 -1.4528
C 1.3630 -0.1474 -1.1174
H -0.2989 -0.4341 -3.1890
H 0.4935 1.6849 -1.3370
N 0.6756 0.8632 -1.8981
H -2.4758 2.6178 -1.2309
N -2.0109 0.8895 -0.5892
C 0.4922 -0.7845 -0.0222
H -1.0482 1.1493 -3.0348
O -2.8231 -1.5645 0.5593
H -0.2881 0.9580 0.7603
H -2.3894 -0.6852 -1.9627
N 1.5927 1.6141 2.3024
N -1.6611 -1.9197 0.4420
C -0.5525 0.3562 -2.4823
C 1.1885 0.4076 1.9622
O -2.8132 1.7402 -1.4233
O -1.1096 -2.7786 1.0998
N 1.8920 -0.5252 2.6287
F -0.5247 -2.2949 -1.4988
H 0.9848 -1.6702 0.3771
H 2.2419 0.2918 -0.6465
H 1.7043 -0.9319 -1.7955

O=[N+]([O-])[C@@]1(F)C[C@@H](NC[C@H](CO)c2nnsn2)SCS1, C8H12FN5O3S3:

Rotational constants (GHz): 0.456, 0.133, 0.119

32
C8H12FN5O3S3
H 0.8805 -1.8120 -0.9724
H -1.1225 3.1200 1.6373
C 0.1406 0.2068 -1.1884
C -0.9642 1.0937 2.3259
C -0.1080 0.2782 3.2435
H -1.9727 1.0902 2.7493
H -1.7814 1.0853 0.3576
N 0.6867 -0.6936 2.8394
C -1.0570 0.4977 0.9241
H -0.6030 2.9687 3.3218
O 0.5518 -3.9276 -2.6657
H -0.7245 0.7102 -1.6227
S 1.4220 -1.2616 4.1662
N -0.3985 -3.2017 -2.9027
C 0.0168 -1.3031 -1.3977
H -0.8898 -1.6509 -0.8947
N 0.6854 -0.2370 5.2350
C 1.3956 0.3552 -3.6370
S 1.6400 0.9044 -1.9408
H 0.9816 2.2490 1.1306
O -1.5408 -3.5428 -3.1205
H -1.4426 -0.5262 0.9937
N -0.1180 0.5419 4.5902
H 2.2541 0.7059 -4.2057
N 0.2216 0.5718 0.2126
H 0.8908 -0.0307 0.6820
S 1.3624 -1.4379 -3.8612
O 0.8771 2.6811 1.9886
C -0.4845 2.5526 2.3236
F -1.1870 -1.0805 -3.3945
H 0.4944 0.7943 -4.0599
C -0.1067 -1.7013 -2.8574

O=[N+]([O-])[C@@]1(F)C[C@H]2CCC[C@H]2C1, C8H12FNO2:

Rotational constants (GHz): 2.146, 0.582, 0.574

24
C8H12FNO2
H 1.2739 1.0054 1.0794
H -1.0650 1.6197 -0.1021
O -1.3546 1.6910 3.5737
C -1.3659 0.6554 0.3053
C -0.4335 -0.1944 -1.9778
H 1.2063 -0.3360 2.2371
H -0.2403 0.8745 -2.0981
C -0.7714 -0.4986 -0.5129
H 0.6446 -2.0343 -2.3282
H -1.2365 -0.4635 -2.6622
N -0.7946 1.7485 2.4991
H -2.4498 0.6308 0.3972
H 1.3900 -0.6480 -3.1202
H 2.0447 0.2978 -0.9502
F -1.3176 -0.4985 2.3642
C 0.8614 -0.9688 -2.2239
C 0.5941 -0.8519 0.1682
H 0.5613 -1.8799 0.5262
C 0.7331 0.1032 1.3615
C -0.7029 0.4868 1.6574
H -1.4337 -1.3616 -0.4581
C 1.6486 -0.7207 -0.9374
O -0.2813 2.7429 2.0066
H 2.4891 -1.3999 -0.8047

O=[N+]([O-])[C@@]1(F)CCC[C@@H]1NS(=O)(=O)c1nccnn1, C8H10FN5O4S:

Rotational constants (GHz): 0.571, 0.308, 0.234

29
C8H10FN5O4S
H -3.4585 -1.4617 2.1459
C -0.9563 0.1649 0.6061
C -1.3615 -0.9139 -0.4161
H 4.9140 0.1101 -2.1524
H -1.9027 0.7126 2.4797
H -1.1308 1.7328 -0.8265
H -3.3044 -1.7232 -0.2484
H -1.7332 -1.7518 2.3562
N 2.9746 2.3970 -0.9101
H -2.9812 0.7325 1.0776
S 0.6511 2.3193 0.4065
C -2.1537 0.2019 1.5537
O 0.4382 3.6185 -0.1193
O 0.9084 2.0631 1.7840
H 3.0380 -1.3695 -1.2621
O 0.1747 -1.5956 -2.0656
C 3.0277 -0.2926 -1.1554
H -0.0862 -0.1998 1.1488
N 1.9938 0.2506 -0.5394
C 4.0519 0.5200 -1.6472
C -2.4775 -1.2790 1.7157
O 0.4083 -2.3534 -0.0447
C 2.0357 1.5814 -0.4648
N 4.0260 1.8403 -1.5205
F -1.9131 -0.3303 -1.5135
C -2.3628 -1.8311 0.2876
N -0.6127 1.4168 -0.0225
H -2.0556 -2.8716 0.2483
N -0.1521 -1.6885 -0.9013